## Calculated conformers (gas phase, atoms numbered as in the SMILES, hydrogens last, machine-learned potential, ±0.1 kcal/mol)

### O=C(F)c1cc(OC(F)(F)F)co1

{"conformer": "1", "shape": "O1-C2-C4-C5 180°; C5-C6-O7-C8 -180°; C6-O7-C8-F9 180°", "delta_e_kcal_per_mol": 0.00}
{"conformer": "2", "shape": "O1-C2-C4-C5 -180°; C5-C6-O7-C8 0°; C6-O7-C8-F9 -61°", "delta_e_kcal_per_mol": 0.26}

15
O=C(F)c1cc(OC(F)(F)F)co1 conformer 1, 0.00 kcal/mol
O -3.72 -0.95 1.30
C -2.92 -1.19 0.47
F -3.15 -2.11 -0.50
C -1.59 -0.62 0.29
C -0.61 -0.84 -0.63
C 0.44 0.03 -0.26
O 1.61 0.08 -0.97
C 2.57 0.94 -0.54
F 3.59 0.82 -1.35
F 2.15 2.20 -0.56
F 2.96 0.67 0.70
C 0.04 0.72 0.85
O -1.21 0.32 1.19
H -0.64 -1.53 -1.45
H 0.49 1.47 1.46

15
O=C(F)c1cc(OC(F)(F)F)co1 conformer 2, 0.26 kcal/mol
O 3.86 -0.08 0.90
C 2.71 -0.13 1.18
F 2.29 -0.30 2.44
C 1.57 -0.02 0.29
C 0.22 -0.07 0.53
C -0.37 0.09 -0.75
O -1.70 0.13 -1.12
C -2.62 -0.01 -0.14
F -2.50 -1.17 0.50
F -2.52 0.95 0.78
F -3.80 0.06 -0.70
C 0.63 0.23 -1.66
O 1.83 0.16 -1.03
H -0.25 -0.21 1.48
H 0.64 0.38 -2.72

### CS(=O)(=O)[C@H]1[C@H](N)C[C@@](C=O)(CCl)[C@H](C#N)CC[C@H]1F

{"conformer": "1", "shape": "C1-S2-C5-C6 172°; C5-C6-N7-H26 180°; C8-C9-C10-O11 -24°; C8-C9-C12-Cl13 -58°", "delta_e_kcal_per_mol": 0.00}
{"conformer": "2", "shape": "C1-S2-C5-C6 -75°; C5-C6-N7-H26 -48°; C8-C9-C10-O11 -139°; C8-C9-C12-Cl13 -179°; hydrogen bond N7-H···O3 2.28 Å", "delta_e_kcal_per_mol": 1.00}
{"conformer": "3", "shape": "C1-S2-C5-C6 174°; C5-C6-N7-H26 52°; C8-C9-C10-O11 -24°; C8-C9-C12-Cl13 -66°; hydrogen bond N7-H···O4 2.26 Å", "delta_e_kcal_per_mol": 1.75}
{"conformer": "4", "shape": "C1-S2-C5-C6 172°; C5-C6-N7-H26 177°; C8-C9-C10-O11 -115°; C8-C9-C12-Cl13 -49°", "delta_e_kcal_per_mol": 1.97}
{"conformer": "5", "shape": "C1-S2-C5-C6 -75°; C5-C6-N7-H26 -43°; C8-C9-C10-O11 73°; C8-C9-C12-Cl13 179°", "delta_e_kcal_per_mol": 2.51}

### CS(=O)(=O)[C@H]1[C@H](N)C[C@@](C=O)(CCl)[C@@H](C#N)CC[C@H]1F

{"conformer": "1", "shape": "C1-S2-C5-C6 -74°; C5-C6-N7-H26 175°; C8-C9-C10-O11 38°; C8-C9-C12-Cl13 -53°; hydrogen bond N7-H···O11 2.27 Å; hydrogen bond N7-H···O3 2.16 Å", "delta_e_kcal_per_mol": 0.00}
{"conformer": "2", "shape": "C1-S2-C5-C6 164°; C5-C6-N7-H26 66°; C8-C9-C10-O11 -22°; C8-C9-C12-Cl13 -62°; hydrogen bond N7-H···O11 2.09 Å", "delta_e_kcal_per_mol": 0.05}
{"conformer": "3", "shape": "C1-S2-C5-C6 -73°; C5-C6-N7-H26 69°; C8-C9-C10-O11 -117°; C8-C9-C12-Cl13 56°; hydrogen bond N7-H···O3 2.13 Å", "delta_e_kcal_per_mol": 0.97}
{"conformer": "4", "shape": "C1-S2-C5-C6 160°; C5-C6-N7-H26 176°; C8-C9-C10-O11 67°; C8-C9-C12-Cl13 56°; hydrogen bond N7-H···O4 2.05 Å", "delta_e_kcal_per_mol": 1.11}
{"conformer": "5", "shape": "C1-S2-C5-C6 -66°; C5-C6-N7-H26 56°; C8-C9-C10-O11 -115°; C8-C9-C12-Cl13 -53°; hydrogen bond N7-H···O4 2.12 Å", "delta_e_kcal_per_mol": 3.29}

### CS(=O)(=O)[C@H]1[C@@H](N)C[C@](C=O)(CCl)[C@H](C#N)CC[C@@H]1F

{"conformer": "1", "shape": "C1-S2-C5-C6 160°; C5-C6-N7-H26 -69°; C8-C9-C10-O11 113°; C8-C9-C12-Cl13 174°; hydrogen bond N7-H···O4 2.09 Å", "delta_e_kcal_per_mol": 0.00}
{"conformer": "2", "shape": "C1-S2-C5-C6 159°; C5-C6-N7-H26 -64°; C8-C9-C10-O11 138°; C8-C9-C12-Cl13 66°; hydrogen bond N7-H···O3 2.13 Å", "delta_e_kcal_per_mol": 1.58}
{"conformer": "3", "shape": "C1-S2-C5-C6 157°; C5-C6-N7-H26 -66°; C8-C9-C10-O11 -61°; C8-C9-C12-Cl13 177°; hydrogen bond N7-H···O3 2.11 Å", "delta_e_kcal_per_mol": 3.15}
{"conformer": "4", "shape": "C1-S2-C5-C6 104°; C5-C6-N7-H26 85°; C8-C9-C10-O11 139°; C8-C9-C12-Cl13 60°; hydrogen bond N7-H···O3 2.23 Å", "delta_e_kcal_per_mol": 3.41}
{"conformer": "5", "shape": "C1-S2-C5-C6 177°; C5-C6-N7-H26 -62°; C8-C9-C10-O11 -56°; C8-C9-C12-Cl13 -179°; hydrogen bond N7-H···O3 2.28 Å", "delta_e_kcal_per_mol": 4.47}

### COC(CN)(OC)SC

{"conformer": "1", "shape": "C1-O2-C3-C4 58°; O2-C3-C4-N5 54°; C3-C4-N5-H15 -57°; O2-C3-O6-C7 -54°; O2-C3-S8-C9 172°", "delta_e_kcal_per_mol": 0.00}
{"conformer": "2", "shape": "C1-O2-C3-C4 58°; O2-C3-C4-N5 178°; C3-C4-N5-H15 -56°; O2-C3-O6-C7 -54°; O2-C3-S8-C9 -47°", "delta_e_kcal_per_mol": 1.42}
{"conformer": "3", "shape": "C1-O2-C3-C4 170°; O2-C3-C4-N5 -180°; C3-C4-N5-H15 -58°; O2-C3-O6-C7 -99°; O2-C3-S8-C9 -49°", "delta_e_kcal_per_mol": 2.34}
{"conformer": "4", "shape": "C1-O2-C3-C4 56°; O2-C3-C4-N5 -80°; C3-C4-N5-H15 -176°; O2-C3-O6-C7 -49°; O2-C3-S8-C9 165°", "delta_e_kcal_per_mol": 2.80}
{"conformer": "5", "shape": "C1-O2-C3-C4 177°; O2-C3-C4-N5 -176°; C3-C4-N5-H15 65°; O2-C3-O6-C7 57°; O2-C3-S8-C9 160°", "delta_e_kcal_per_mol": 3.57}

### C=C[C@H](Br)O/C=C\CC(=O)O

{"conformer": "1", "shape": "C1-C2-C3-Br4 122°; C2-C3-O5-C6 -167°; C3-O5-C6-C7 -155°; C6-C7-C8-C9 150°; C7-C8-C9-O10 12°", "delta_e_kcal_per_mol": 0.00}
{"conformer": "2", "shape": "C1-C2-C3-Br4 -110°; C2-C3-O5-C6 -169°; C3-O5-C6-C7 -159°; C6-C7-C8-C9 150°; C7-C8-C9-O10 13°", "delta_e_kcal_per_mol": 0.18}
{"conformer": "3", "shape": "C1-C2-C3-Br4 -109°; C2-C3-O5-C6 -170°; C3-O5-C6-C7 173°; C6-C7-C8-C9 -120°; C7-C8-C9-O10 122°", "delta_e_kcal_per_mol": 0.97}
{"conformer": "4", "shape": "C1-C2-C3-Br4 135°; C2-C3-O5-C6 64°; C3-O5-C6-C7 -178°; C6-C7-C8-C9 -156°; C7-C8-C9-O10 -7°", "delta_e_kcal_per_mol": 1.28}
{"conformer": "5", "shape": "C1-C2-C3-Br4 -110°; C2-C3-O5-C6 -172°; C3-O5-C6-C7 -155°; C6-C7-C8-C9 74°; C7-C8-C9-O10 -130°", "delta_e_kcal_per_mol": 1.77}